Calculated bond dissociation enthalpy by substituent (isolated molecules, 298.15 K, ±2 kJ/mol):

substituent,molecule,product,bond dissociation enthalpy (kJ/mol)
dimethylamino,CN(C)c1ccc(OS(C)(=O)=O)cc1,CN(C)c1c[c]c(OS(C)(=O)=O)cc1 + [H],477.4
acetyl,CC(=O)c1ccc(OS(C)(=O)=O)cc1,CC(=O)c1c[c]c(OS(C)(=O)=O)cc1 + [H],479.3
formyl,CS(=O)(=O)Oc1ccc(C=O)cc1,CS(=O)(=O)Oc1[c]cc(C=O)cc1 + [H],479.9
hydroxy,CS(=O)(=O)Oc1ccc(O)cc1,CS(=O)(=O)Oc1[c]cc(O)cc1 + [H],483.8
bromo,CS(=O)(=O)Oc1ccc(Br)cc1,CS(=O)(=O)Oc1[c]cc(Br)cc1 + [H],484.0